# Calculated reaction thermochemistry (isolated molecules, 298.15 K, ±2 to 5 kJ/mol)

reaction	heat of reaction (kJ/mol)	Gibbs energy of reaction (kJ/mol)
OCC1CCCCC1Cl ⇌ C=C1CCCCC1Cl + water (O)	34.7	-12.6
OCC1CCCCC1Cl ⇌ O=CC1CCCCC1Cl + hydrogen ([H][H])	77.2	40.5
OCC1CCCCC1Cl + chlorine (ClCl) ⇌ OCC1CC(Cl)CCC1Cl + hydrogen chloride (Cl)	-134.2	-131.6
OCC1CCCCC1Cl + chlorine (ClCl) ⇌ OCC1CCCCC1(Cl)Cl + hydrogen chloride (Cl)	-116.5	-114.0
OCC1CCCCC1Cl ⇌ OCC1=CCCCC1 + hydrogen chloride (Cl)	64.5	16.4
OCC1CCCCC1Cl ⇌ OCC1C=CCCC1 + hydrogen chloride (Cl)	69.4	22.3
OCC1CCCCC1Cl + methane (C) ⇌ CC1CCCCC1Cl + methanol (CO)	24.1	14.8
OCC1CCCCC1Cl + water (O) ⇌ OCC1CCCCC1O + hydrogen chloride (Cl)	18.7	21.3
OCc1cc(C2CC2)[nH]n1 + hydrogen ([H][H]) ⇌ CC(C)c1cc(CO)n[nH]1	-155.4	-122.2
OCc1cc(C2CC2)[nH]n1 + methane (C) ⇌ methanol (CO) + Cc1cc(C2CC2)[nH]n1	21.0	11.7
OCc1cc(C2CC2)[nH]n1 + hydrogen ([H][H]) ⇌ CCCc1cc(CO)n[nH]1	-151.7	-118.8
OCc1cc(C2CC2)[nH]n1 + chlorine (ClCl) ⇌ OCc1cc(C2(Cl)CC2)[nH]n1 + hydrogen chloride (Cl)	-119.2	-115.4
OCc1cc(C2CC2)[nH]n1 + nitric acid (O[N+](=O)[O-]) ⇌ O=[N+]([O-])c1c(CO)n[nH]c1C1CC1 + water (O)	-126.8	-116.9
OCc1cc(C2CC2)[nH]n1 ⇌ O=Cc1cc(C2CC2)[nH]n1 + hydrogen ([H][H])	61.4	26.9
OCc1cc(C2CC2)[nH]n1 + chlorine (ClCl) ⇌ OC(Cl)c1cc(C2CC2)[nH]n1 + hydrogen chloride (Cl)	-140.8	-136.7
OCc1cc(C2CC2)[nH]n1 + chlorine (ClCl) ⇌ OCc1n[nH]c(C2CC2)c1Cl + hydrogen chloride (Cl)	-112.8	-111.2
FC(F)(F)n1c(CNC2CCCC2)nc2cccnc21 + chlorine (ClCl) ⇌ FC(F)(F)n1c(CNC2CCCC2Cl)nc2cccnc21 + hydrogen chloride (Cl)	-140.7	-134.2
FC(F)(F)n1c(CNC2CCCC2)nc2cccnc21 + nitric acid (O[N+](=O)[O-]) ⇌ O=[N+]([O-])c1ccnc2c1nc(CNC1CCCC1)n2C(F)(F)F + water (O)	-97.4	-90.0
FC(F)(F)n1c(CNC2CCCC2)nc2cccnc21 + chlorine (ClCl) ⇌ FC(F)(F)n1c(CNC2CCCC2)nc2ccc(Cl)nc21 + hydrogen chloride (Cl)	-125.3	-121.2
FC(F)(F)n1c(CNC2CCCC2)nc2cccnc21 + chlorine (ClCl) ⇌ FC(F)(F)n1c(CNC2(Cl)CCCC2)nc2cccnc21 + hydrogen chloride (Cl)	-158.8	-151.2
FC(F)(F)n1c(CNC2CCCC2)nc2cccnc21 + chlorine (ClCl) ⇌ FC(F)(F)n1c(CNC2CCCC2)nc2c(Cl)ccnc21 + hydrogen chloride (Cl)	-117.8	-113.6
FC(F)(F)n1c(CNC2CCCC2)nc2cccnc21 + methane (C) ⇌ CNC1CCCC1 + Cc1nc2cccnc2n1C(F)(F)F	13.1	1.0
FC(F)(F)n1c(CNC2CCCC2)nc2cccnc21 + nitric acid (O[N+](=O)[O-]) ⇌ O=[N+]([O-])c1ccc2nc(CNC3CCCC3)n(C(F)(F)F)c2n1 + water (O)	-118.9	-109.6
COc1ccnc(S(C)(=O)=O)n1 + nitric acid (O[N+](=O)[O-]) ⇌ COc1cc([N+](=O)[O-])nc(S(C)(=O)=O)n1 + water (O)	-105.6	-100.0
COc1ccnc(S(C)(=O)=O)n1 + nitric acid (O[N+](=O)[O-]) ⇌ COc1nc(S(C)(=O)=O)ncc1[N+](=O)[O-] + water (O)	-84.3	-79.1
COc1ccnc(S(C)(=O)=O)n1 + chlorine (ClCl) ⇌ COc1ccnc(S(=O)(=O)CCl)n1 + hydrogen chloride (Cl)	-93.6	-90.7
COc1ccnc(S(C)(=O)=O)n1 + chlorine (ClCl) ⇌ COc1nc(S(C)(=O)=O)ncc1Cl + hydrogen chloride (Cl)	-107.4	-105.3
COc1ccnc(S(C)(=O)=O)n1 + chlorine (ClCl) ⇌ COc1cc(Cl)nc(S(C)(=O)=O)n1 + hydrogen chloride (Cl)	-123.5	-121.3
COc1ccnc(S(C)(=O)=O)n1 + chlorine (ClCl) ⇌ CS(=O)(=O)c1nccc(OCCl)n1 + hydrogen chloride (Cl)	-114.8	-111.9